Computed positions (Å), molecules relaxed and distorted. Atoms in the order of the SMILES, hydrogens last

Nc1ccc(/N=C\C=C\[SiH3])cc1

4.49 eV higher:
{"atoms": ["N", "C", "C", "C", "C", "N", "C", "C", "C", "Si", "C", "C", "H", "H", "H", "H", "H", "H", "H", "H", "H", "H", "H", "H"],
 "positions": [[-3.03, -1.83, 2.35], [-2.12, -0.98, 1.99], [-2.52, 0.46, 1.78], [-1.62, 1.45, 1.27], [-0.34, 1.03, 1.01], [0.64, 2.02, 0.53], [1.39, 1.79, -0.47], [1.41, 0.79, -1.38], [2.38, 0.63, -2.39], [2.47, -1.08, -3.64], [0.15, -0.17, 1.32], [-0.7, -1.24, 1.75], [-3.89, -1.26, 3.01], [-2.58, -2.55, 2.95], [-3.48, 0.7, 1.94], [-1.8, 2.53, 0.96], [2.04, 2.73, -0.74], [0.69, -0.06, -1.17], [3.19, 1.39, -2.51], [2.17, -0.4, -4.99], [1.19, -1.84, -3.2], [3.56, -1.59, -3.52], [1.1, -0.52, 1.2], [-0.38, -2.15, 2.06]]}

Relaxed:
{"atoms": ["N", "C", "C", "C", "C", "N", "C", "C", "C", "Si", "C", "C", "H", "H", "H", "H", "H", "H", "H", "H", "H", "H", "H", "H"],
 "positions": [[-3.01, -1.79, 2.4], [-2.08, -0.84, 1.97], [-2.5, 0.46, 1.66], [-1.59, 1.4, 1.19], [-0.25, 1.05, 0.98], [0.64, 2.05, 0.54], [1.4, 1.84, -0.47], [1.41, 0.69, -1.37], [2.33, 0.57, -2.35], [2.35, -0.84, -3.54], [0.16, -0.24, 1.31], [-0.74, -1.17, 1.81], [-3.81, -1.4, 2.87], [-2.6, -2.54, 2.95], [-3.53, 0.74, 1.79], [-1.91, 2.41, 0.97], [2.11, 2.64, -0.71], [0.64, -0.05, -1.24], [3.08, 1.36, -2.42], [2.21, -0.35, -4.93], [1.24, -1.75, -3.22], [3.64, -1.57, -3.45], [1.21, -0.5, 1.21], [-0.4, -2.16, 2.06]]}

COC[C@H]1C=C1CC(C)=O

4.85 eV higher:
{"atoms": ["C", "O", "C", "C", "C", "C", "C", "C", "C", "O", "H", "H", "H", "H", "H", "H", "H", "H", "H", "H", "H", "H"],
 "positions": [[0.35, 2.42, -1.88], [0.19, 1.23, -1.39], [1.35, 0.52, -0.97], [1.17, -0.87, -0.29], [2.0, -1.35, 0.74], [0.92, -1.03, 1.0], [-0.31, -0.79, 2.08], [-1.6, -1.36, 1.55], [-2.23, -0.55, 0.32], [-2.03, -2.36, 2.05], [0.85, 2.29, -2.87], [0.95, 2.98, -1.15], [-0.67, 2.95, -2.1], [1.96, 0.46, -1.96], [1.94, 1.17, -0.27], [0.63, -1.47, -1.19], [2.85, -1.77, 0.97], [-0.03, -1.28, 2.94], [-0.34, 0.32, 2.06], [-1.8, -0.17, -0.33], [-3.12, -1.23, -0.05], [-2.77, 0.26, 0.98]]}

Relaxed:
{"atoms": ["C", "O", "C", "C", "C", "C", "C", "C", "C", "O", "H", "H", "H", "H", "H", "H", "H", "H", "H", "H", "H", "H"],
 "positions": [[0.33, 2.41, -1.9], [0.15, 1.15, -1.29], [1.39, 0.52, -1.03], [1.12, -0.83, -0.44], [1.96, -1.37, 0.69], [0.78, -0.96, 1.02], [-0.3, -0.74, 2.0], [-1.6, -1.39, 1.51], [-2.35, -0.64, 0.45], [-1.97, -2.44, 1.97], [0.84, 2.31, -2.86], [0.91, 3.08, -1.27], [-0.66, 2.83, -2.07], [1.96, 0.43, -1.97], [1.99, 1.12, -0.33], [0.68, -1.54, -1.14], [2.9, -1.81, 0.96], [-0.04, -1.17, 2.96], [-0.46, 0.33, 2.11], [-1.67, -0.24, -0.3], [-3.1, -1.28, 0.0], [-2.84, 0.22, 0.92]]}